A relaxed molecule: calculated positions (Å); atoms in the order of the SMILES, hydrogens last

## CCc1cncs1

Bonds of each atom but hydrogen, with their lengths:
C1: C2 1.526, H8 1.090, H9 1.088, H10 1.090
C2: C1 1.526, C3 1.495, H11 1.090, H12 1.091
C3: C2 1.495, C4 1.365, S7 1.723
C4: C3 1.365, N5 1.374, H13 1.080
N5: C4 1.374, C6 1.299
C6: N5 1.299, S7 1.723, H14 1.078
S7: C3 1.723, C6 1.723

Angles: C1–C2–C3 113°, C2–C3–C4 129°, C2–C3–S7 123°, C4–C3–S7 108°, C3–C4–N5 117°, C4–N5–C6 110°, N5–C6–S7 115°, C3–S7–C6 90°

14
CCc1cncs1
C -1.182 0.479 1.665
C -0.493 1.095 0.451
C 0.297 0.103 -0.341
C 0.098 -0.314 -1.625
N 0.973 -1.254 -2.113
C 1.845 -1.560 -1.200
S 1.659 -0.735 0.301
H -0.452 0.051 2.352
H -1.861 -0.315 1.360
H -1.753 1.233 2.206
H -1.234 1.532 -0.219
H 0.158 1.910 0.772
H -0.691 0.054 -2.264
H 2.638 -2.277 -1.342